A distorted molecule, computed positions (pm), relaxed positions (pm), forces (nN, ±0.014) and work on the way back, half of force times distance (zJ). Atoms in the order of the SMILES, hydrogens last

## CO[C@H]1CCC=C[C@H]1[C@H]1CO1

atom x y z x0 y0 z0 Fx Fy Fz work
C1 219.5 12.6 -147.9 221.9 11.7 -145.8 2.444 -1.408 2.219 6
O2 104.0 49.0 -81.8 101.2 50.0 -84.0 -2.055 1.167 0.724 3
C3 28.8 -56.2 -21.5 30.2 -59.2 -27.3 0.903 -3.019 -4.725 19
C4 99.2 -118.9 92.4 102.1 -117.4 93.8 4.029 0.838 2.390 8
C5 130.9 -9.0 200.0 128.1 -8.8 197.5 -2.875 0.685 -3.022 8
C6 4.7 74.4 222.2 4.8 72.7 223.4 1.786 0.249 3.309 2
C7 -102.8 71.8 146.7 -100.7 72.4 141.8 -1.289 -0.080 -2.357 4
C8 -107.4 -9.1 16.4 -107.1 -7.2 14.1 0.187 4.823 -0.337 5
C9 -172.2 76.7 -96.0 -171.0 73.8 -95.6 -0.722 -3.829 1.789 5
C10 -256.4 9.4 -196.5 -257.7 11.0 -194.8 -0.364 1.946 1.595 3
O11 -313.9 87.4 -84.2 -313.5 86.1 -86.5 0.662 -0.441 -1.321 2
H12 297.6 -22.0 -73.6 296.6 -21.5 -73.3 -0.949 0.232 -1.321 0
H13 261.8 96.8 -198.3 260.1 99.1 -197.9 -0.055 1.165 -0.320 1
H14 204.2 -64.5 -221.1 205.1 -68.7 -218.2 -0.380 -0.970 -0.538 1
H15 17.3 -139.5 -102.9 17.7 -136.2 -104.6 0.026 2.014 1.646 2
H16 37.0 -193.9 138.4 38.0 -194.8 136.5 -0.338 -0.675 0.058 0
H17 198.0 -165.2 61.5 195.1 -165.9 64.2 -2.042 0.471 0.379 3
H18 162.7 -50.2 291.2 163.3 -53.6 290.5 0.718 -1.047 1.867 1
H19 208.2 57.3 162.9 208.0 57.4 163.0 0.461 0.130 -0.114 0
H20 0.0 134.4 316.1 2.9 134.5 312.3 0.325 -0.610 -1.348 3
H21 -189.1 134.8 169.6 -188.0 132.1 165.4 0.343 -0.542 -0.045 1
H22 -168.0 -92.9 31.2 -172.0 -94.0 30.1 -1.785 -2.246 0.230 5
H23 -120.4 164.5 -120.1 -120.6 165.8 -122.1 0.864 1.829 -0.613 2
H24 -277.6 -95.2 -187.7 -275.0 -95.8 -189.7 0.161 -0.597 -0.074 0
H25 -270.6 56.1 -292.8 -269.4 56.3 -292.5 -0.055 -0.086 -0.074 0

Sum of the work: 85 zJ. Energy above the relaxed shape: 87 zJ